**Calculated isomers (gas phase, 298.15 K)**

C5H7NO4 (±0.8 kJ/mol):

| isomer | enthalpy above the lowest of these (kJ/mol) |
| --- | --- |
| O=C/C=N\OC(=O)CCO | 13 |
| O=C/C=N/OC(=O)CCO | 0 |

C10H13BO3 (±3 kJ/mol):

| isomer | enthalpy above the lowest of these (kJ/mol) |
| --- | --- |
| O=C[C@H](CCc1ccccc1)B(O)O | 46 |
| Cc1ccc(CC(=O)CB(O)O)cc1 | 0 |